Conformers (computed, isolated molecules, atoms numbered as in the SMILES, hydrogens last, from a machine-learned potential, ±0.1 kcal/mol)

CC(=O)C/C=C/[C@H]1C[C@@H]1C(C)=O

conformer: shape, ΔE (kcal/mol)
1: C1-C2-C4-C5 168°; C2-C4-C5-C6 -129°; C5-C6-C7-C8 -96°; C8-C9-C10-C11 148°, 0.00
2: C1-C2-C4-C5 87°; C2-C4-C5-C6 -115°; C5-C6-C7-C8 20°; C8-C9-C10-C11 148°, 0.02
3: C1-C2-C4-C5 -172°; C2-C4-C5-C6 129°; C5-C6-C7-C8 -87°; C8-C9-C10-C11 154°, 0.31
4: C1-C2-C4-C5 76°; C2-C4-C5-C6 108°; C5-C6-C7-C8 23°; C8-C9-C10-C11 148°, 0.50
5: C1-C2-C4-C5 85°; C2-C4-C5-C6 -115°; C5-C6-C7-C8 -33°; C8-C9-C10-C11 150°, 0.61

CC(=O)C/C=C\[C@H]1C[C@@H]1C(C)=O

1: C1-C2-C4-C5 82°; C2-C4-C5-C6 -103°; C5-C6-C7-C8 148°; C8-C9-C10-C11 150°, 0.00
2: C1-C2-C4-C5 -61°; C2-C4-C5-C6 -106°; C5-C6-C7-C8 44°; C8-C9-C10-C11 144°, 1.84
3: C1-C2-C4-C5 173°; C2-C4-C5-C6 -117°; C5-C6-C7-C8 55°; C8-C9-C10-C11 149°, 1.84
4: C1-C2-C4-C5 -80°; C2-C4-C5-C6 107°; C5-C6-C7-C8 60°; C8-C9-C10-C11 148°, 1.95
5: C1-C2-C4-C5 -85°; C2-C4-C5-C6 -3°; C5-C6-C7-C8 -154°; C8-C9-C10-C11 140°, 2.03

CC(=O)C/C=C/[C@H]1C[C@H]1CN

1: C1-C2-C4-C5 89°; C2-C4-C5-C6 -109°; C5-C6-C7-C8 157°; C8-C9-C10-N11 146°; C9-C10-N11-H25 -47°, 0.00
2: C1-C2-C4-C5 -175°; C2-C4-C5-C6 -110°; C5-C6-C7-C8 162°; C8-C9-C10-N11 146°; C9-C10-N11-H25 62°, 0.11
3: C1-C2-C4-C5 87°; C2-C4-C5-C6 -113°; C5-C6-C7-C8 151°; C8-C9-C10-N11 151°; C9-C10-N11-H25 -179°, 0.17
4: C1-C2-C4-C5 -81°; C2-C4-C5-C6 114°; C5-C6-C7-C8 150°; C8-C9-C10-N11 148°; C9-C10-N11-H25 -53°, 0.23

CC(=O)C/C=C/[C@H]1C[C@@H]1CN

1: C1-C2-C4-C5 -168°; C2-C4-C5-C6 125°; C5-C6-C7-C8 18°; C8-C9-C10-N11 82°; C9-C10-N11-H25 62°, 0.00
2: C1-C2-C4-C5 167°; C2-C4-C5-C6 -129°; C5-C6-C7-C8 -96°; C8-C9-C10-N11 -153°; C9-C10-N11-H25 53°, 0.08
3: C1-C2-C4-C5 81°; C2-C4-C5-C6 -113°; C5-C6-C7-C8 -93°; C8-C9-C10-N11 -156°; C9-C10-N11-H25 -179°, 0.13
4: C1-C2-C4-C5 -62°; C2-C4-C5-C6 -108°; C5-C6-C7-C8 -97°; C8-C9-C10-N11 -156°; C9-C10-N11-H25 180°, 0.48
5: C1-C2-C4-C5 166°; C2-C4-C5-C6 -126°; C5-C6-C7-C8 -38°; C8-C9-C10-N11 82°; C9-C10-N11-H25 63°, 0.67